Relaxed molecules, computed positions (Å). Atoms in no particular order

14
C4H6ClNOS
H -2.137 -1.208 1.324
C -1.505 0.191 -0.161
C 1.782 0.938 -0.230
H 1.768 1.659 -1.042
Cl -1.732 -2.422 -0.644
H 2.641 1.113 0.411
N -0.648 1.127 -0.150
C -1.390 -1.130 0.539
H 0.988 -0.671 -1.790
O 0.538 1.071 1.815
H -2.414 0.346 -0.735
C 0.532 1.027 0.608
S 1.977 -0.743 -0.891
H -0.400 -1.299 0.946

SMILES: O=C(CS)/N=C\CCl

30
C9H18O2Si
C 3.458 -1.443 1.142
C -2.560 2.305 -1.573
H -2.510 2.171 1.543
H 2.634 -3.219 2.035
H -0.305 -2.204 -1.615
Si -1.336 1.395 -0.462
H 3.961 -1.967 0.327
O 0.454 -0.261 0.939
C -1.109 -0.268 -1.385
H 4.192 -1.264 1.926
H -3.077 0.572 1.074
H 0.965 2.019 0.224
C 2.282 -2.256 1.663
O -1.797 -0.427 -2.551
H 1.676 -2.908 -0.316
C 1.230 -2.495 0.592
C -2.187 1.193 1.182
H -2.172 2.503 -2.576
H 0.631 2.509 -1.444
C 0.210 2.431 -0.440
H -3.521 1.792 -1.665
C -0.341 -1.310 -1.004
C 0.446 -1.254 0.223
H 1.817 -1.737 2.501
H 0.491 -3.232 0.923
H -2.309 0.367 -2.722
H -1.535 0.743 1.925
H -0.037 3.441 -0.107
H 3.123 -0.477 0.769
H -2.773 3.279 -1.127

SMILES: CCCC(=O)/C=C(/O)[Si](C)(C)C

24
C9H10FNO2S
H 0.640 -1.055 1.650
H -0.312 2.139 -1.671
H -0.182 -3.383 2.058
H -1.398 -1.012 -2.112
C -0.440 -2.850 1.155
H -1.768 1.240 -1.009
N 0.182 0.403 -0.491
F -1.669 -4.710 0.419
O 0.620 3.717 1.418
C 2.208 2.677 -0.374
O 1.887 1.660 1.993
H 1.704 3.305 -1.102
C -0.343 -0.893 -0.248
H -0.829 1.210 1.270
C -1.138 -1.526 -1.197
S 1.172 2.452 1.035
C -0.158 1.443 0.449
H 2.465 1.704 -0.782
C -1.232 -3.459 0.199
C 0.009 -1.556 0.927
H 3.092 3.182 0.011
H -2.209 -3.336 -1.696
C -0.713 1.471 -0.924
C -1.589 -2.824 -0.975

SMILES: CS(=O)(=O)[C@H]1CN1c1ccc(F)cc1